Bonds broken and formed, calculated (isolated molecules, 298.15 K, bond dissociation enthalpies in kcal/mol, machine-learned potential, ±0.5 kcal/mol)

CC(=O)C=CC(C=O)C1CO1 + N -> CC(N)=O + C=CC(C=O)C1CO1: ΔH -5.9 kcal/mol
  broken: C-C in CC(=O)C=CC(C=O)C1CO1 96.0, N-H in N 107.2
  formed: C-N in CC(N)=O 98.0, C-H in C=CC(C=O)C1CO1 111.1

CP(C)C=C(O)CC1CO1 + N -> NCC1CO1 + CP(C)C=CO: ΔH 13.9 kcal/mol
  broken: C-C in CP(C)C=C(O)CC1CO1 100.6, N-H in N 107.2
  formed: C-N in NCC1CO1 84.0, C-H in CP(C)C=CO 109.9

CC(=O)NCC(N)Cc1ccccc1 + OO -> NC(CO)Cc1ccccc1 + CC(=O)NO: ΔH -19.0 kcal/mol
  broken: C-N in CC(=O)NCC(N)Cc1ccccc1 98.2, O-O in OO 50.1
  formed: C-O in NC(CO)Cc1ccccc1 97.0, N-O in CC(=O)NO 70.3